# Electron affinities of radicals (calculated, isolated molecules, 298.15 K, from a machine-learned potential, ±0.02 eV)

radical	anion	electron affinity (eV)
CNC(=O)[CH]c1ccco1	CNC(=O)[CH-]c1ccco1	1.548
COC(=O)CC(=O)N[CH]C(N)=O	COC(=O)CC(=O)N[CH-]C(N)=O	1.647
COC(=O)CC(=O)N[CH]C(=O)O	COC(=O)CC(=O)N[CH-]C(=O)O	1.727
COC(=O)CC(=O)N[CH]C#N	COC(=O)CC(=O)N[CH-]C#N	1.780
COC(=O)[CH]C(=O)NCC1CC1	COC(=O)[CH-]C(=O)NCC1CC1	2.665
COC(=O)[CH]C(=O)NCC(C)C	COC(=O)[CH-]C(=O)NCC(C)C	2.677
COC(=O)[CH]C(=O)NCC(C)(C)C	COC(=O)[CH-]C(=O)NCC(C)(C)C	2.702
C[N]C(=O)Cc1ccco1	C[N-]C(=O)Cc1ccco1	2.851
COC(=O)CC(=O)[N]CC(C)(C)C	COC(=O)CC(=O)[N-]CC(C)(C)C	2.951
COC(=O)CC(=O)[N]CC(C)C	COC(=O)CC(=O)[N-]CC(C)C	2.990
COC(=O)CC(=O)[N]CC1CC1	COC(=O)CC(=O)[N-]CC1CC1	2.995
COC(=O)[CH]C(=O)NCC#N	COC(=O)[CH-]C(=O)NCC#N	3.093
COC(=O)[CH]C(=O)NCC(N)=O	COC(=O)[CH-]C(=O)NCC(N)=O	3.094
COC(=O)[CH]C(=O)NCBr	COC(=O)[CH-]C(=O)NCBr	3.143
COC(=O)CC(=O)NCC([NH])=O	COC(=O)CC(=O)NCC([NH-])=O	3.420
COC(=O)[CH]C(=O)NCC(=O)O	COC(=O)[CH-]C(=O)NCC(=O)O	3.434
COC(=O)CC(=O)[N]CC(N)=O	COC(=O)CC(=O)[N-]CC(N)=O	3.469
COC(=O)CC(=O)[N]CC#N	COC(=O)CC(=O)[N-]CC#N	3.597
COC(=O)CC(=O)[N]CC(=O)O	COC(=O)CC(=O)[N-]CC(=O)O	3.999
COC(=O)CC(=O)NCC([O])=O	COC(=O)CC(=O)NCC(=O)[O-]	4.040